Vibrations (calculated, gas phase, harmonic)

SC1CCOCC1, C5H10OS

Vibrational wavenumbers, cm⁻¹: 144, 199, 243, 270, 343, 350, 436, 476, 569, 731, 826, 853, 918, 920, 925, 1000, 1032, 1053, 1132, 1153, 1178, 1198, 1267, 1275, 1294, 1320, 1338, 1375, 1381, 1386, 1421, 1474, 1488, 1502, 1512, 2694, 2976, 2979, 3030, 3039, 3045, 3097, 3100, 3110, 3112
Zero-point energy: 91.7 kcal/mol
Entropy at 298.15 K (vibrations below 60 cm^-1 counted as 60): 346.4 J/(mol K)
Rotational constants (GHz): 4.636, 1.408, 1.156

COc1c[nH]c(N)c1C(N)=O, C6H9N3O2

Vibrational wavenumbers, cm⁻¹: 71, 96, 140, 181, 198, 227, 246, 254, 319, 340, 356, 382, 433, 441, 568, 587, 610, 662, 666, 694, 725, 758, 784, 830, 1026, 1059, 1107, 1140, 1172, 1187, 1197, 1218, 1289, 1341, 1430, 1448, 1481, 1498, 1518, 1558, 1586, 1625, 1633, 1676, 1715, 3022, 3088, 3160, 3294, 3472, 3593, 3617, 3687, 3742
Zero-point energy: 100.3 kcal/mol
Entropy at 298.15 K (vibrations below 60 cm^-1 counted as 60): 426.0 J/(mol K)
Rotational constants (GHz): 1.549, 1.050, 0.629

C#CC1=C[C@@H]1C1CC1, C8H8

Vibrational wavenumbers, cm⁻¹: 50, 92, 184, 230, 251, 374, 447, 551, 589, 630, 645, 670, 731, 774, 801, 843, 923, 962, 1004, 1017, 1048, 1049, 1075, 1110, 1136, 1203, 1209, 1251, 1384, 1404, 1473, 1517, 1765, 2165, 3081, 3140, 3145, 3158, 3226, 3240, 3276, 3463
Zero-point energy: 80.5 kcal/mol
Entropy at 298.15 K (vibrations below 60 cm^-1 counted as 60): 367.8 J/(mol K)
Rotational constants (GHz): 5.438, 1.157, 1.077

Cc1ccccc1[C@@H](C)CN(C)C, C12H19N

Vibrational wavenumbers, cm⁻¹: 31, 38, 74, 101, 174, 182, 211, 221, 238, 264, 265, 278, 316, 368, 405, 420, 455, 462, 509, 543, 564, 617, 738, 756, 768, 826, 873, 886, 909, 935, 959, 997, 1008, 1040, 1059, 1065, 1072, 1079, 1099, 1118, 1134, 1152, 1177, 1192, 1209, 1226, 1256, 1304, 1309, 1319, 1320, 1342, 1388, 1401, 1417, 1418, 1442, 1468, 1478, 1488, 1494, 1496, 1497, 1505, 1508, 1509, 1513, 1518, 1531, 1626, 1654, 2909, 2927, 2937, 3033, 3040, 3049, 3072, 3076, 3084, 3094, 3113, 3124, 3125, 3128, 3131, 3169, 3180, 3192, 3205
Zero-point energy: 179.8 kcal/mol
Entropy at 298.15 K (vibrations below 60 cm^-1 counted as 60): 483.1 J/(mol K)
Rotational constants (GHz): 1.446, 0.452, 0.407

O=N[C@@H](CF)Cc1ccc(F)cc1, C9H9F2NO

Vibrational wavenumbers, cm⁻¹: 31, 45, 56, 60, 116, 172, 219, 289, 310, 350, 362, 422, 426, 494, 508, 551, 602, 646, 725, 773, 832, 837, 849, 873, 884, 959, 979, 1033, 1036, 1072, 1092, 1105, 1126, 1178, 1211, 1233, 1269, 1272, 1306, 1319, 1328, 1359, 1367, 1430, 1450, 1496, 1508, 1554, 1596, 1644, 1661, 3047, 3061, 3073, 3098, 3126, 3178, 3180, 3217, 3218
Zero-point energy: 104.7 kcal/mol
Entropy at 298.15 K (vibrations below 60 cm^-1 counted as 60): 462.7 J/(mol K)
Rotational constants (GHz): 1.734, 0.357, 0.337